Computed bond dissociation enthalpy by substituent (gas phase, 298.15 K, machine-learned potential, ±0.5 kcal/mol)

substituent      molecule                 product                           bond dissociation enthalpy (kcal/mol)
hydroxy          COC(=O)CCCCO             COC(=O)C[CH]CCO + [H]             96.8
acetamido        COC(=O)CCCCNC(C)=O       COC(=O)C[CH]CCNC(C)=O + [H]       98.8
carbamoyl        COC(=O)CCCCC(N)=O        COC(=O)C[CH]CCC(N)=O + [H]        99.0
benzyl           COC(=O)CCCCCc1ccccc1     COC(=O)C[CH]CCCc1ccccc1 + [H]     99.0
isopropyl        COC(=O)CCCCC(C)C         COC(=O)C[CH]CCC(C)C + [H]         99.2
ethyl            CCCCCCC(=O)OC            CCCC[CH]CC(=O)OC + [H]            99.2
amino            COC(=O)CCCCN             COC(=O)C[CH]CCN + [H]             99.3
acetoxy          COC(=O)CCCCOC(C)=O       COC(=O)C[CH]CCOC(C)=O + [H]       99.5
diazomethyl      COC(=O)CCCCC=[N+]=[N-]   COC(=O)C[CH]CCC=[N+]=[N-] + [H]   99.6
methyl           CCCCCC(=O)OC             CCC[CH]CC(=O)OC + [H]             99.7
nitro            COC(=O)CCCC[N+](=O)[O-]  COC(=O)C[CH]CC[N+](=O)[O-] + [H]  99.8
vinyl            C=CCCCCC(=O)OC           C=CCC[CH]CC(=O)OC + [H]           99.9
methylthio       COC(=O)CCCCSC            COC(=O)C[CH]CCSC + [H]            99.9
chloro           COC(=O)CCCCCl            COC(=O)C[CH]CCCl + [H]            99.9
tert-butyl       COC(=O)CCCCC(C)(C)C      COC(=O)C[CH]CCC(C)(C)C + [H]      100.0
methoxycarbonyl  COC(=O)CCCCC(=O)OC       COC(=O)C[CH]CCC(=O)OC + [H]       100.0
methoxy          COCCCCC(=O)OC            COCC[CH]CC(=O)OC + [H]            100.0
ethynyl          C#CCCCCC(=O)OC           C#CCC[CH]CC(=O)OC + [H]           100.1
cyano            COC(=O)CCCCC#N           COC(=O)C[CH]CCC#N + [H]           100.1
trifluoromethyl  COC(=O)CCCCC(F)(F)F      COC(=O)C[CH]CCC(F)(F)F + [H]      100.5

substituent      molecule           product                     bond dissociation enthalpy (kcal/mol)
ethynyl          C#CCCCCS           C#CCCC[CH]S + [H]           92.9
methylsulfonyl   CS(=O)(=O)CCCCS    CS(=O)(=O)CCC[CH]S + [H]    93.2
mercapto         SCCCCS             S[CH]CCCS + [H]             93.4
methoxy          COCCCCS            COCCC[CH]S + [H]            93.5
bromo            SCCCCBr            S[CH]CCCBr + [H]            93.6
acetamido        CC(=O)NCCCCS       CC(=O)NCCC[CH]S + [H]       93.6
vinyl            C=CCCCCS           C=CCCC[CH]S + [H]           93.6
methoxycarbonyl  COC(=O)CCCCS       COC(=O)CCC[CH]S + [H]       93.7
nitro            O=[N+]([O-])CCCCS  O=[N+]([O-])CCC[CH]S + [H]  93.7
H                CCCCS              CCC[CH]S + [H]              93.8
ethyl            CCCCCCS            CCCCC[CH]S + [H]            93.8
methyl           CCCCCS             CCCC[CH]S + [H]             93.8
methylperoxy     COOCCCCS           COOCCC[CH]S + [H]           93.8
chloro           SCCCCCl            S[CH]CCCCl + [H]            93.9
aminomethyl      NCCCCCS            NCCCC[CH]S + [H]            94.0
cyclopropyl      SCCCCC1CC1         S[CH]CCCC1CC1 + [H]         94.0
hydroxymethyl    OCCCCCS            OCCCC[CH]S + [H]            94.1
acetoxy          CC(=O)OCCCCS       CC(=O)OCCC[CH]S + [H]       94.2
acetyl           CC(=O)CCCCS        CC(=O)CCC[CH]S + [H]        94.3
carboxy          O=C(O)CCCCS        O=C(O)CCC[CH]S + [H]        94.3